Distorted molecules, calculated positions (nm) and forces (kJ/mol/nm, ±9). Atoms in the order of the SMILES, hydrogens last

# O[C@H]1N[C@H]1c1ccc(C(F)(F)F)cc1

Energy above the relaxed shape: 503.6 kJ/mol

atom x y z Fx Fy Fz
O1 0.2776 -0.0786 -0.1325 397 -3423 3091
C2 0.2141 -0.0024 -0.2138 1980 2926 -7915
N3 0.0981 -0.0512 -0.2974 189 -2240 6465
C4 0.0898 0.0614 -0.1952 -1862 -1056 -710
C5 0.0182 0.0346 -0.0690 -331 2542 -1450
C6 -0.0455 -0.0798 -0.0425 -1487 -7666 -28
C7 -0.1068 -0.1178 0.0754 484 3559 2658
C8 -0.1084 -0.0024 0.1817 -362 -11104 -7016
C9 -0.1693 -0.0201 0.2947 -4940 -3647 12166
F10 -0.2650 0.0642 0.3298 251 1315 -534
F11 -0.2442 -0.1435 0.3235 2101 1375 -1721
F12 -0.0799 -0.0202 0.4102 -1028 186 -2244
C13 -0.0639 0.1033 0.1427 3768 13873 -2155
C14 -0.0066 0.1378 0.0150 -272 -2641 2018
H15 0.2158 -0.1446 -0.0872 1119 1359 -929
H16 0.2867 0.0520 -0.3023 -1330 -1196 3154
H17 0.0867 -0.0246 -0.3864 136 1677 -3680
H18 0.0650 0.1468 -0.2505 71 1668 196
H19 -0.0418 -0.1748 -0.1113 206 2261 604
H20 -0.1478 -0.2118 0.1114 99 65 -776
H21 -0.0734 0.2012 0.2110 190 -2240 -1167
H22 0.0346 0.2281 -0.0088 624 2406 -30

# COC(=O)c1cccnc1N(C)C

Energy above the relaxed shape: 1145.5 kJ/mol

atom x y z Fx Fy Fz
C1 -0.0095 -0.3695 0.1263 -4248 1127 1826
O2 -0.0919 -0.2394 0.0535 1512 -5913 2726
C3 0.0087 -0.1647 0.0335 -2790 6598 -3279
O4 0.1211 -0.1504 0.0608 4235 -2407 2075
C5 -0.0448 -0.0469 -0.0415 -2227 3895 -7293
C6 -0.1490 -0.0651 -0.1511 3383 -12751 13723
C7 -0.1808 0.0175 -0.2336 -11137 -4838 -9528
C8 -0.1275 0.1221 -0.2208 4062 18402 -8836
N9 -0.0287 0.1803 -0.1647 1710 2038 1031
C10 0.0182 0.0984 -0.0870 2809 -6924 13492
N11 0.0932 0.1418 0.0453 326 3582 -8386
C12 0.1535 0.2760 0.0163 2594 298 -1210
C13 0.0758 0.1066 0.1734 5029 674 4513
H14 -0.0957 -0.4383 0.1597 1380 935 -1091
H15 0.0254 -0.3215 0.2201 417 -460 -1002
H16 0.0593 -0.4077 0.0554 512 -147 -346
H17 -0.2096 -0.1634 -0.1196 1126 1847 -1552
H18 -0.2679 -0.0031 -0.3081 1677 607 1230
H19 -0.1210 0.2228 -0.3160 -2373 -2939 1270
H20 0.2586 0.2803 0.0693 -2312 461 -152
H21 0.1993 0.2904 -0.0956 -1589 -946 2214
H22 0.0824 0.3657 0.0251 1098 -1234 514
H23 0.0791 0.1959 0.2511 -289 -1494 -1714
H24 0.0071 0.0411 0.2009 -4165 -2155 393
H25 0.1623 0.0309 0.2130 -742 1742 -620